## Calculated enthalpies of isomers (gas phase, 298.15 K)

### C5H6N2O3 (±0.5 kcal/mol)

| isomer | enthalpy above the lowest of these (kcal/mol) |
| --- | --- |
| C#CC/C(C[N+](=O)[O-])=N\O | 106.8 |
| CC#C/C(C[N+](=O)[O-])=N\O | 104.0 |
| CC(=O)OC/C(C#N)=N\O | 10.6 |
| CC(=O)O/C(CC#N)=N/O | 6.9 |
| N#C/C(CCC(=O)O)=N/O | 0.0 |

### C14H16BBrN6O2 (±0.3 kcal/mol)

| isomer | enthalpy above the lowest of these (kcal/mol) |
| --- | --- |
| C#CC#C[C@@]1(B(O)O)C[C@@H](/N=N\c2cnnc(Br)n2)CC[C@H]1CN | 15.9 |
| C#CC#C[C@@]1(B(O)O)C[C@@H](/N=N\c2cnnc(Br)n2)CC[C@@H]1CN | 12.8 |
| C#CC#C[C@@]1(B(O)O)C[C@@H](/N=N/c2cnnc(Br)n2)CC[C@@H]1CN | 2.6 |
| C#CC#C[C@@]1(B(O)O)C[C@H](/N=N/c2cnnc(Br)n2)CC[C@H]1CN | 0.0 |

### C6H9ClO3 (±0.2 kcal/mol)

| isomer | enthalpy above the lowest of these (kcal/mol) |
| --- | --- |
| O=C(O)[C@@H](CCl)C[C@H]1CO1 | 0.4 |
| O=C(O)[C@@H](CCl)C[C@@H]1CO1 | 0.0 |

### C15H15NO (±0.3 kcal/mol)

| isomer | enthalpy above the lowest of these (kcal/mol) |
| --- | --- |
| C1=C[C@@H](c2ccco2)[C@@H](c2ccncc2)CC1 | 0.2 |
| C1=C[C@@H](c2ccco2)[C@H](c2ccncc2)CC1 | 0.0 |

### C10H12O2 (±0.5 kcal/mol)

| isomer | enthalpy above the lowest of these (kcal/mol) |
| --- | --- |
| OOc1cccc(CC2CC2)c1 | 101.5 |
| C=CCOc1cccc(OC)c1 | 53.7 |
| Oc1cccc(OCC2CC2)c1 | 47.8 |
| OCOc1cccc(C2CC2)c1 | 45.8 |
| C=Cc1cccc(OCCO)c1 | 42.8 |
| CCc1cccc(OCC=O)c1 | 35.3 |
| COCCc1cccc(C=O)c1 | 34.6 |
| O=CCc1cccc(CCO)c1 | 27.4 |
| CC(=O)COc1cccc(C)c1 | 26.9 |
| O=Cc1cccc(CCCO)c1 | 24.9 |
| CCOc1cccc(C(C)=O)c1 | 23.1 |
| Cc1cccc(CCC(=O)O)c1 | 0.0 |

### C6H9FO2 (±0.19 kcal/mol)

| isomer | enthalpy above the lowest of these (kcal/mol) |
| --- | --- |
| CC(=O)O/C=C(/C)CF | 1.0 |
| CC(=O)O/C=C(\C)CF | 0.0 |